Computed proton affinities (gas phase, 298.15 K, ±3 kJ/mol)

COc1ccc(C(C=O)CC2CC2)cc1

ion formed: atom; proton affinity (kJ/mol)
COc1ccc(C(C=[OH+])CC2CC2)cc1: O; 844
C[OH+]c1ccc(C(C=O)CC2CC2)cc1: O; 787

O=C(Oc1ncc(C#CC=NO)s1)c1ccc2cnncc2c1

O=C(Oc1ncc(C#CC=NO)s1)c1ccc2cn[nH+]cc2c1: N; 933
O=C(Oc1ncc(C#CC=NO)s1)c1ccc2c[nH+]ncc2c1: N; 931
O=C(Oc1[nH+]cc(C#CC=NO)s1)c1ccc2cnncc2c1: N; 901
O=C(Oc1ncc(C#CC=[NH+]O)s1)c1ccc2cnncc2c1: N; 869
O=C(Oc1ncc(C#CC=N[OH2+])s1)c1ccc2cnncc2c1: O; 756